## Binding of pairs of molecules (computed, gas phase, best geometry found, against the relaxed molecules far apart, ±0.1 kcal/mol)

pair: energy gained on contact (kcal/mol)
COC(=O)CBr with C: 1.8
N#C[C@@H](Cl)C[SiH3] with F: 7.5
C=C with CC(N)=O: 3.7